A distorted molecule, calculated positions (Å), relaxed positions (Å), forces (meV/Å, ±9) and work on the way back, half of force times distance (meV). Atoms in the order of the SMILES, hydrogens last

# N#Cc1ccc(/C=C/C=C/C=C\N)cc1

27
positions, relaxed positions, forces, work
N -2.902 -3.101 -5.882 -2.866 -3.068 -5.867 2146 1277 2990 82
C -2.248 -2.689 -4.966 -2.259 -2.667 -4.965 -2010 -935 -2769 -1
C -1.486 -2.145 -3.865 -1.510 -2.170 -3.850 -782 -243 -510 9
C -2.037 -1.096 -3.078 -2.028 -1.136 -3.063 -397 -1063 -901 13
C -1.322 -0.694 -2.004 -1.301 -0.655 -1.988 162 2362 1872 63
C -0.041 -1.190 -1.695 -0.047 -1.191 -1.664 -165 399 1251 20
C 0.764 -0.718 -0.546 0.752 -0.723 -0.537 -1224 -156 -1022 3
C 0.382 0.164 0.374 0.372 0.176 0.393 299 1012 1275 17
C 1.241 0.611 1.478 1.212 0.597 1.483 -4 -822 -638 4
C 0.838 1.467 2.432 0.820 1.485 2.425 -1250 713 308 17
C 1.649 1.877 3.554 1.646 1.917 3.521 -2763 1574 101 34
C 1.246 2.771 4.504 1.265 2.780 4.487 -476 8 -536 0
N 0.017 3.479 4.568 0.053 3.441 4.570 3037 -639 -668 66
C 0.444 -2.225 -2.436 0.455 -2.224 -2.466 418 -1359 -1886 30
C -0.267 -2.723 -3.561 -0.261 -2.713 -3.546 206 984 1363 16
H -3.032 -0.707 -3.303 -2.992 -0.716 -3.304 472 -94 34 10
H -1.704 0.151 -1.353 -1.715 0.151 -1.400 309 -1158 -921 20
H 1.716 -1.164 -0.464 1.742 -1.159 -0.452 1037 -380 69 13
H -0.603 0.620 0.373 -0.616 0.619 0.347 -4 -75 -190 3
H 2.246 0.173 1.549 2.208 0.171 1.541 -389 205 -91 8
H -0.203 1.897 2.363 -0.181 1.898 2.334 1145 -549 -34 13
H 2.614 1.540 3.575 2.651 1.524 3.578 2256 -838 293 49
H 1.947 3.037 5.272 1.968 3.049 5.263 122 138 256 1
H -0.678 3.064 4.029 -0.714 3.040 4.060 -1503 -482 -613 23
H -0.220 3.761 5.474 -0.213 3.737 5.491 -609 286 1083 4
H 1.414 -2.673 -2.236 1.423 -2.649 -2.232 -164 181 175 2
H 0.124 -3.527 -4.141 0.138 -3.511 -4.156 133 -345 -288 0

Sum of the work: 516 meV. Energy above the relaxed shape: 519 meV